Computed torsional energies of N#Cc1ccc(CN=C=O)cc1 (isolated molecules, the rest relaxed at each angle, atoms numbered as in the SMILES, hydrogens last, from a machine-learned potential, ±0.1 kcal/mol)

C6-C7-N8-C9 angle (degrees)  relative energy (kcal/mol)
0                            0.0
30                           0.0
60                           0.2
90                           0.5
120                          0.9
150                          1.0
180                          1.1
210                          1.0
240                          0.9
270                          0.5
300                          0.2
330                          0.0